A relaxed molecule, computed positions (Å). Atoms in the order of the SMILES, hydrogens last

**CC(=O)CCCCC#N**

Bonds of each atom but hydrogen, with their lengths:
C1: C2 1.503, H10 1.087, H11 1.090, H12 1.091
C2: C1 1.503, O3 1.212, C4 1.517
O3: C2 1.212
C4: C2 1.517, C5 1.523, H13 1.093, H14 1.094
C5: C4 1.523, C6 1.528, H15 1.091, H16 1.091
C6: C5 1.528, C7 1.536, H17 1.092, H18 1.090
C7: C6 1.536, C8 1.463, H19 1.089, H20 1.090
C8: C7 1.463, N9 1.156
N9: C8 1.156

| atom | x (Å) | y (Å) | z (Å) |
| --- | --- | --- | --- |
| C1 | -1.214 | 1.286 | -2.011 |
| C2 | -0.354 | 1.191 | -0.782 |
| O3 | 0.783 | 1.610 | -0.757 |
| C4 | -0.996 | 0.551 | 0.434 |
| C5 | -0.034 | 0.274 | 1.582 |
| C6 | 0.719 | -1.053 | 1.505 |
| C7 | 1.620 | -1.229 | 0.274 |
| C8 | 0.857 | -1.560 | -0.930 |
| N9 | 0.218 | -1.829 | -1.855 |
| H10 | -0.754 | 1.951 | -2.737 |
| H11 | -2.216 | 1.632 | -1.758 |
| H12 | -1.303 | 0.287 | -2.440 |
| H13 | -1.526 | -0.350 | 0.114 |
| H14 | -1.773 | 1.250 | 0.757 |
| H15 | -0.593 | 0.276 | 2.519 |
| H16 | 0.685 | 1.093 | 1.635 |
| H17 | 0.014 | -1.886 | 1.548 |
| H18 | 1.357 | -1.135 | 2.385 |
| H19 | 2.186 | -0.319 | 0.079 |
| H20 | 2.327 | -2.041 | 0.442 |